**Calculated enthalpies of isomers (gas phase, 298.15 K)**

C19H14F3NS (±1.4 kJ/mol)

{"isomer": "CSc1ccc2ccccc2c1/N=C/c1cccc(C(F)(F)F)c1", "relative_enthalpy_kj_per_mol": 0}
{"isomer": "CSc1ccc2ccccc2c1/N=C\\c1cccc(C(F)(F)F)c1", "relative_enthalpy_kj_per_mol": 13}

C5H8F3N7O (±1.1 kJ/mol)

{"isomer": "N/C(=N\\O)N(N)c1nc[nH]c1NC(F)(F)F", "relative_enthalpy_kj_per_mol": 0}
{"isomer": "N/C(=N/O)N(N)c1nc[nH]c1NC(F)(F)F", "relative_enthalpy_kj_per_mol": 30}

C4H5BrO2S (±0.8 kJ/mol)

{"isomer": "O=C(/C=C(\\O)Br)CS", "relative_enthalpy_kj_per_mol": 0}
{"isomer": "O=C(/C=C(/O)Br)CS", "relative_enthalpy_kj_per_mol": 46}

C17H17F2NO3S (±1.4 kJ/mol)

{"isomer": "O=S(=O)([C@@H]1CCOc2ccccc21)C(F)(F)[C@@H]1C[C@H]1C#CN1CC1", "relative_enthalpy_kj_per_mol": 0}
{"isomer": "O=S(=O)([C@@H]1CCOc2ccccc21)C(F)(F)[C@H]1C[C@@H]1C#CN1CC1", "relative_enthalpy_kj_per_mol": 3}
{"isomer": "O=S(=O)([C@@H]1CCOc2ccccc21)C(F)(F)[C@@H]1C[C@@H]1C#CN1CC1", "relative_enthalpy_kj_per_mol": 4}
{"isomer": "O=S(=O)([C@@H]1CCOc2ccccc21)C(F)(F)[C@H]1C[C@H]1C#CN1CC1", "relative_enthalpy_kj_per_mol": 8}

C14H17ClO2 (±3 kJ/mol)

{"isomer": "C[C@@H]1CCC[C@H](C(=O)Oc2cccc(Cl)c2)C1", "relative_enthalpy_kj_per_mol": 0}
{"isomer": "CC(C)(C)C(=O)CCC(=O)c1ccc(Cl)cc1", "relative_enthalpy_kj_per_mol": 28}
{"isomer": "CC(C)(C)CC(=O)C(=O)Cc1ccc(Cl)cc1", "relative_enthalpy_kj_per_mol": 52}
{"isomer": "C=CCCC(=O)O[C@@H](C)Cc1ccc(Cl)cc1", "relative_enthalpy_kj_per_mol": 58}
{"isomer": "C=C[C@@H](OC(=O)Cc1ccc(Cl)cc1)C(C)C", "relative_enthalpy_kj_per_mol": 68}

C11H14ClNO (±1 kJ/mol)

{"isomer": "NC[C@@H](Cc1ccc(Cl)cc1)[C@@H]1CO1", "relative_enthalpy_kj_per_mol": 0}
{"isomer": "NC[C@@H](Cc1ccc(Cl)cc1)[C@H]1CO1", "relative_enthalpy_kj_per_mol": 0}

C10H12F2O (±1 kJ/mol)

{"isomer": "CC(=O)C[C@H]1C=C[C@H](C(F)F)C=C1", "relative_enthalpy_kj_per_mol": 0}
{"isomer": "CC(=O)C[C@H]1C=C[C@@H](C(F)F)C=C1", "relative_enthalpy_kj_per_mol": 0}

C6H9NOS (±0.8 kJ/mol)

{"isomer": "CC(=O)C/C=C/C=N/S", "relative_enthalpy_kj_per_mol": 0}
{"isomer": "CC(=O)C/C=C/C=N\\S", "relative_enthalpy_kj_per_mol": 4}
{"isomer": "CC(=O)C/C=C\\C=N\\S", "relative_enthalpy_kj_per_mol": 8}
{"isomer": "CC(=O)C/C=C\\C=N/S", "relative_enthalpy_kj_per_mol": 11}